Conformers of O=C(/C=C(\O)CO)CCl (computed, isolated molecules, atoms numbered as in the SMILES, hydrogens last, ±0.4 kJ/mol)

conformer: shape, relative energy (kJ/mol)
1: O1-C2-C3-C4 0°; C3-C4-O5-H11 -1°; C3-C4-C6-O7 -6°; C4-C6-O7-H14 -72°; O1-C2-C8-Cl9 -157°; hydrogen bond O5-H···O1 1.65 Å, 0.0
2: O1-C2-C3-C4 -1°; C3-C4-O5-H11 1°; C3-C4-C6-O7 -136°; C4-C6-O7-H14 -48°; O1-C2-C8-Cl9 173°; hydrogen bond O5-H···O1 1.64 Å, 0.9
3: O1-C2-C3-C4 1°; C3-C4-O5-H11 -1°; C3-C4-C6-O7 133°; C4-C6-O7-H14 51°; O1-C2-C8-Cl9 -161°; hydrogen bond O5-H···O1 1.65 Å, 0.9
4: O1-C2-C3-C4 0°; C3-C4-O5-H11 0°; C3-C4-C6-O7 0°; C4-C6-O7-H14 177°; O1-C2-C8-Cl9 168°; hydrogen bond O5-H···O1 1.65 Å, 2.3